Calculated conformers (gas phase, atoms numbered as in the SMILES, hydrogens last, from a machine-learned potential, ±0.1 kcal/mol)

CC(=O)N[C@H]1CC[C@H]2CCCC[C@@H]21:

conformer: shape | relative energy (kcal/mol)
1: C1-C2-N4-C5 178°; C2-N4-C5-C6 147°; C7 on C8 equatorial; C5 on C13 equatorial | 0.00
2: C1-C2-N4-C5 -176°; C2-N4-C5-C6 77°; C7 on C8 equatorial; C5 on C13 equatorial | 0.37
3: C1-C2-N4-C5 -177°; C2-N4-C5-C6 -58°; C7 on C8 equatorial; C5 on C13 equatorial | 0.69
4: C1-C2-N4-C5 -9°; C2-N4-C5-C6 143°; C7 on C8 equatorial; C5 on C13 equatorial | 2.05
5: C1-C2-N4-C5 -4°; C2-N4-C5-C6 -62°; C7 on C8 equatorial; C5 on C13 equatorial | 4.97

CC(=O)N[C@H]1CC[C@@H]2CCCC[C@H]21:

1: C1-C2-N4-C5 178°; C2-N4-C5-C6 154°; C7 on C8 equatorial; C5 on C13 equatorial | 0.00
2: C1-C2-N4-C5 -179°; C2-N4-C5-C6 77°; C7 on C8 equatorial; C5 on C13 equatorial | 0.71
3: C1-C2-N4-C5 177°; C2-N4-C5-C6 -56°; C7 on C8 equatorial; C5 on C13 equatorial | 1.55
4: C1-C2-N4-C5 -12°; C2-N4-C5-C6 149°; C7 on C8 equatorial; C5 on C13 equatorial | 2.33
5: C1-C2-N4-C5 -180°; C2-N4-C5-C6 149° | 6.17